Spiral cut from different solids and heated, 1.5 ps at each temperature, calculated

cut from           atoms     300 K                         700 K                         1100 K                        1600 K                        2200 K
magnesium oxide    Mg24O24   loses its shape without heat  loses its shape without heat  loses its shape without heat  loses its shape without heat  loses its shape without heat
potassium bromide  K24Br24   loses its shape without heat  loses its shape without heat  loses its shape without heat  loses its shape without heat  loses its shape without heat
copper             Cu48      loses its shape without heat  loses its shape without heat  loses its shape without heat  loses its shape without heat  loses its shape without heat
lithium fluoride   Li23F23   loses its shape without heat  loses its shape without heat  loses its shape without heat  loses its shape without heat  loses its shape without heat
silver             Ag36      loses its shape without heat  loses its shape without heat  loses its shape without heat  loses its shape without heat  loses its shape without heat
table salt         Na12Cl12  loses its shape without heat  loses its shape without heat  loses its shape without heat  loses its shape without heat  loses its shape without heat
silver chloride    Ag13Cl13  loses its shape without heat  loses its shape without heat  loses its shape without heat  loses its shape without heat  loses its shape without heat
calcium oxide      Ca13O13   loses its shape without heat  loses its shape without heat  loses its shape without heat  loses its shape without heat  loses its shape without heat